## Calculated reaction enthalpies from bond strengths (gas phase, 298.15 K, bond dissociation enthalpies in kJ/mol, from a machine-learned potential, ±2 kJ/mol)

CCC(C)C(=O)OC + ClCl -> COC(=O)C(C)CCCl + Cl
Broken: C-H in CCC(C)C(=O)OC 425.5, Cl-Cl in ClCl 242.0
Formed: C-Cl in COC(=O)C(C)CCCl 358.9, H-Cl in Cl 431.1
ΔH = 667.5 - 790.0 = -122.5 kJ/mol